Vibrations (computed, isolated molecules, harmonic)

CS[C@@H]1CCCCC[C@@H](C#N)C1, C10H17NS

Frequencies (harmonic, cm-1): 52, 81, 97, 120, 142, 160, 173, 211, 231, 281, 304, 321, 333, 401, 420, 491, 540, 588, 635, 711, 727, 746, 773, 810, 837, 892, 908, 946, 964, 975, 992, 1006, 1038, 1061, 1106, 1123, 1135, 1155, 1192, 1208, 1226, 1253, 1280, 1289, 1309, 1324, 1335, 1356, 1361, 1369, 1390, 1397, 1400, 1412, 1415, 1475, 1483, 1490, 1491, 1493, 1501, 1519, 1523, 2285, 3025, 3033, 3039, 3043, 3044, 3045, 3050, 3056, 3057, 3065, 3080, 3083, 3088, 3093, 3098, 3131, 3145
Zero-point energy: 160.7 kcal/mol
Entropy at 298.15 K (vibrations below 60 cm^-1 counted as 60): 468.4 J/(mol K)
Rotational constants (GHz): 1.162, 0.579, 0.478

CS[C@@H]1CCCCC[C@@H](CCO)C1, C11H22OS

Frequencies (harmonic, cm-1): 45, 70, 100, 121, 141, 151, 180, 183, 219, 234, 268, 268, 318, 330, 351, 393, 424, 453, 462, 493, 531, 556, 676, 743, 752, 773, 806, 849, 880, 891, 908, 943, 955, 974, 984, 988, 1018, 1033, 1068, 1097, 1114, 1119, 1130, 1139, 1157, 1173, 1214, 1223, 1233, 1254, 1272, 1284, 1289, 1310, 1330, 1344, 1355, 1368, 1384, 1387, 1389, 1395, 1399, 1406, 1411, 1421, 1426, 1475, 1475, 1486, 1490, 1490, 1494, 1495, 1506, 1512, 1521, 3006, 3010, 3015, 3018, 3021, 3022, 3027, 3036, 3039, 3045, 3046, 3057, 3063, 3064, 3069, 3072, 3080, 3084, 3086, 3135, 3147, 3749
Zero-point energy: 200.7 kcal/mol
Entropy at 298.15 K (vibrations below 60 cm^-1 counted as 60): 496.2 J/(mol K)
Rotational constants (GHz): 0.763, 0.608, 0.387

CS[C@@H]1CCCCC[C@H](CCO)C1, C11H22OS

Frequencies (harmonic, cm-1): 42, 71, 90, 98, 110, 131, 161, 180, 216, 238, 258, 276, 286, 293, 304, 353, 395, 424, 454, 476, 525, 578, 726, 741, 775, 779, 790, 828, 862, 884, 919, 958, 969, 974, 985, 1017, 1032, 1037, 1055, 1086, 1096, 1116, 1124, 1139, 1146, 1168, 1192, 1220, 1240, 1251, 1271, 1292, 1294, 1318, 1327, 1330, 1354, 1362, 1370, 1379, 1388, 1391, 1401, 1404, 1406, 1418, 1434, 1472, 1483, 1489, 1490, 1494, 1498, 1503, 1511, 1524, 1526, 2983, 3001, 3008, 3014, 3022, 3025, 3029, 3037, 3039, 3043, 3049, 3057, 3065, 3069, 3071, 3077, 3079, 3095, 3108, 3118, 3142, 3841
Zero-point energy: 200.4 kcal/mol
Entropy at 298.15 K (vibrations below 60 cm^-1 counted as 60): 508.9 J/(mol K)
Rotational constants (GHz): 0.874, 0.411, 0.305

CS[C@@H]1CCCCC[C@@]1(C(=O)O)S(N)(=O)=O, C9H17NO4S2

Frequencies (harmonic, cm-1): 48, 87, 93, 106, 129, 137, 168, 177, 183, 211, 220, 252, 256, 268, 286, 298, 338, 348, 352, 362, 418, 430, 496, 508, 537, 555, 584, 630, 648, 705, 711, 735, 757, 796, 853, 863, 871, 894, 920, 954, 984, 991, 999, 1022, 1056, 1080, 1104, 1117, 1151, 1151, 1190, 1199, 1207, 1241, 1266, 1292, 1307, 1325, 1345, 1356, 1374, 1387, 1390, 1394, 1402, 1408, 1413, 1474, 1488, 1493, 1495, 1497, 1507, 1514, 1566, 1782, 3019, 3035, 3043, 3045, 3047, 3060, 3069, 3079, 3089, 3092, 3096, 3126, 3138, 3154, 3525, 3646, 3759
Zero-point energy: 170.4 kcal/mol
Entropy at 298.15 K (vibrations below 60 cm^-1 counted as 60): 538.6 J/(mol K)
Rotational constants (GHz): 0.553, 0.439, 0.368

CS[C@@H]1CCCCC[C@@H]1B(O)O, C8H17BO2S

Frequencies (harmonic, cm-1): 48, 64, 128, 159, 162, 181, 200, 209, 242, 273, 290, 299, 322, 408, 429, 452, 525, 543, 616, 639, 704, 731, 752, 780, 790, 800, 865, 892, 960, 975, 977, 985, 1006, 1027, 1036, 1070, 1082, 1103, 1145, 1152, 1169, 1211, 1240, 1252, 1275, 1281, 1312, 1324, 1345, 1361, 1365, 1379, 1389, 1394, 1404, 1418, 1428, 1477, 1489, 1491, 1494, 1498, 1509, 1514, 2966, 3012, 3023, 3025, 3030, 3034, 3051, 3054, 3060, 3076, 3080, 3082, 3098, 3145, 3151, 3684, 3843
Zero-point energy: 159.3 kcal/mol
Entropy at 298.15 K (vibrations below 60 cm^-1 counted as 60): 466.8 J/(mol K)
Rotational constants (GHz): 0.984, 0.719, 0.492

CS[C@@H]1CCCCC[C@@H]1CCCN1CNC[C@@H]1C(N)=O, C15H29N3OS

Frequencies (harmonic, cm-1): 18, 19, 23, 38, 47, 78, 95, 108, 129, 150, 167, 174, 185, 189, 205, 232, 240, 286, 292, 321, 330, 352, 375, 388, 404, 430, 454, 490, 526, 542, 545, 616, 638, 642, 694, 731, 741, 758, 765, 774, 796, 831, 846, 871, 888, 893, 900, 929, 958, 974, 975, 979, 986, 995, 998, 1016, 1023, 1037, 1061, 1081, 1095, 1104, 1112, 1128, 1134, 1141, 1148, 1160, 1173, 1195, 1207, 1215, 1248, 1259, 1266, 1266, 1285, 1292, 1309, 1322, 1330, 1332, 1334, 1341, 1347, 1355, 1357, 1374, 1381, 1388, 1389, 1391, 1398, 1406, 1412, 1419, 1425, 1473, 1477, 1480, 1484, 1488, 1492, 1494, 1497, 1500, 1502, 1508, 1509, 1530, 1584, 1765, 2947, 2967, 2999, 3003, 3011, 3014, 3018, 3022, 3028, 3037, 3038, 3041, 3041, 3050, 3053, 3058, 3064, 3067, 3070, 3073, 3086, 3092, 3101, 3122, 3138, 3142, 3511, 3568, 3713
Zero-point energy: 276.7 kcal/mol
Entropy at 298.15 K (vibrations below 60 cm^-1 counted as 60): 634.2 J/(mol K)
Rotational constants (GHz): 0.570, 0.155, 0.145